Bond dissociation enthalpy by substituent, computed (isolated molecules, 298.15 K, from a machine-learned potential, ±0.6 kcal/mol):

substituent: molecule, product, bond dissociation enthalpy (kcal/mol)
trifluoromethyl: O=S(=O)(O)OCC(O)CC(F)(F)F, O=S(=O)(O)O[CH]C(O)CC(F)(F)F + [H], 101.2
chloro: O=S(=O)(O)OCC(O)CCl, O=S(=O)(O)O[CH]C(O)CCl + [H], 101.3
cyclopropyl: O=S(=O)(O)OCC(O)CC1CC1, O=S(=O)(O)O[CH]C(O)CC1CC1 + [H], 100.2
cyano: N#CCC(O)COS(=O)(=O)O, N#CCC(O)[CH]OS(=O)(=O)O + [H], 100.5
H: CC(O)COS(=O)(=O)O, CC(O)[CH]OS(=O)(=O)O + [H], 101.0
vinyl: C=CCC(O)COS(=O)(=O)O, C=CCC(O)[CH]OS(=O)(=O)O + [H], 101.4
fluoro: O=S(=O)(O)OCC(O)CF, O=S(=O)(O)O[CH]C(O)CF + [H], 101.3

methylsulfonyl: CC(Cc1ccccc1)CS(C)(=O)=O, C[C](Cc1ccccc1)CS(C)(=O)=O + [H], 94.8
hydroxymethyl: CC(CCO)Cc1ccccc1, C[C](CCO)Cc1ccccc1 + [H], 96.6
methoxy: COCC(C)Cc1ccccc1, COC[C](C)Cc1ccccc1 + [H], 97.8
vinyl: C=CCC(C)Cc1ccccc1, C=CC[C](C)Cc1ccccc1 + [H], 97.0
cyano: CC(CC#N)Cc1ccccc1, C[C](CC#N)Cc1ccccc1 + [H], 98.6
methoxycarbonyl: COC(=O)CC(C)Cc1ccccc1, COC(=O)C[C](C)Cc1ccccc1 + [H], 96.8
ethyl: CCCC(C)Cc1ccccc1, CCC[C](C)Cc1ccccc1 + [H], 96.6
benzyl: CC(CCc1ccccc1)Cc1ccccc1, C[C](CCc1ccccc1)Cc1ccccc1 + [H], 96.8
isopropyl: CC(C)CC(C)Cc1ccccc1, C[C](Cc1ccccc1)CC(C)C + [H], 96.7
methylthio: CSCC(C)Cc1ccccc1, CSC[C](C)Cc1ccccc1 + [H], 95.5
mercapto: CC(CS)Cc1ccccc1, C[C](CS)Cc1ccccc1 + [H], 95.5
carboxy: CC(CC(=O)O)Cc1ccccc1, C[C](CC(=O)O)Cc1ccccc1 + [H], 96.9
phenyl: CC(Cc1ccccc1)Cc1ccccc1, C[C](Cc1ccccc1)Cc1ccccc1 + [H], 97.0
bromo: CC(CBr)Cc1ccccc1, C[C](CBr)Cc1ccccc1 + [H], 93.2
acetyl: CC(=O)CC(C)Cc1ccccc1, C[C](CC(C)=O)Cc1ccccc1 + [H], 96.0
chloro: CC(CCl)Cc1ccccc1, C[C](CCl)Cc1ccccc1 + [H], 95.6
acetamido: CC(=O)NCC(C)Cc1ccccc1, C[C](CNC(C)=O)Cc1ccccc1 + [H], 97.4
tert-butyl: CC(Cc1ccccc1)CC(C)(C)C, C[C](Cc1ccccc1)CC(C)(C)C + [H], 95.1
formyl: CC(CC=O)Cc1ccccc1, C[C](CC=O)Cc1ccccc1 + [H], 97.1
H: CC(C)Cc1ccccc1, C[C](C)Cc1ccccc1 + [H], 96.9
dimethylamino: CC(Cc1ccccc1)CN(C)C, C[C](Cc1ccccc1)CN(C)C + [H], 96.1
ethynyl: C#CCC(C)Cc1ccccc1, C#CC[C](C)Cc1ccccc1 + [H], 98.2
cyclopropyl: CC(Cc1ccccc1)CC1CC1, C[C](Cc1ccccc1)CC1CC1 + [H], 97.3
hydroxy: CC(CO)Cc1ccccc1, C[C](CO)Cc1ccccc1 + [H], 97.0
nitro: CC(Cc1ccccc1)C[N+](=O)[O-], C[C](Cc1ccccc1)C[N+](=O)[O-] + [H], 96.4
trifluoromethyl: CC(Cc1ccccc1)CC(F)(F)F, C[C](Cc1ccccc1)CC(F)(F)F + [H], 96.3
methyl: CCC(C)Cc1ccccc1, CC[C](C)Cc1ccccc1 + [H], 97.2
fluoro: CC(CF)Cc1ccccc1, C[C](CF)Cc1ccccc1 + [H], 97.9
aminomethyl: CC(CCN)Cc1ccccc1, C[C](CCN)Cc1ccccc1 + [H], 96.7
carbamoyl: CC(CC(N)=O)Cc1ccccc1, C[C](CC(N)=O)Cc1ccccc1 + [H], 96.4
acetoxy: CC(=O)OCC(C)Cc1ccccc1, C[C](COC(C)=O)Cc1ccccc1 + [H], 96.8
amino: CC(CN)Cc1ccccc1, C[C](CN)Cc1ccccc1 + [H], 96.7

cyclopropyl: Brc1ccc(C2CC2)cc1, Brc1[c]cc(C2CC2)cc1 + [H], 113.8
ethynyl: C#Cc1ccc(Br)cc1, C#Cc1c[c]c(Br)cc1 + [H], 114.2
isopropyl: CC(C)c1ccc(Br)cc1, CC(C)c1c[c]c(Br)cc1 + [H], 113.8
vinyl: C=Cc1ccc(Br)cc1, C=Cc1c[c]c(Br)cc1 + [H], 113.9
methoxycarbonyl: COC(=O)c1ccc(Br)cc1, COC(=O)c1c[c]c(Br)cc1 + [H], 114.3
carboxy: O=C(O)c1ccc(Br)cc1, O=C(O)c1c[c]c(Br)cc1 + [H], 114.4
dimethylamino: CN(C)c1ccc(Br)cc1, CN(C)c1c[c]c(Br)cc1 + [H], 113.5
acetamido: CC(=O)Nc1ccc(Br)cc1, CC(=O)Nc1c[c]c(Br)cc1 + [H], 113.9
tert-butyl: CC(C)(C)c1ccc(Br)cc1, CC(C)(C)c1c[c]c(Br)cc1 + [H], 113.7
bromo: Brc1ccc(Br)cc1, Brc1[c]cc(Br)cc1 + [H], 114.2
mercapto: Sc1ccc(Br)cc1, Sc1c[c]c(Br)cc1 + [H], 114.0
phenyl: Brc1ccc(-c2ccccc2)cc1, Brc1[c]cc(-c2ccccc2)cc1 + [H], 113.9
formyl: O=Cc1ccc(Br)cc1, O=Cc1c[c]c(Br)cc1 + [H], 114.2
fluoro: Fc1ccc(Br)cc1, Fc1c[c]c(Br)cc1 + [H], 114.3
methyl: Cc1ccc(Br)cc1, Cc1c[c]c(Br)cc1 + [H], 113.9
trifluoromethyl: FC(F)(F)c1ccc(Br)cc1, FC(F)(F)c1c[c]c(Br)cc1 + [H], 114.7
chloro: Clc1ccc(Br)cc1, Clc1c[c]c(Br)cc1 + [H], 114.2
acetoxy: CC(=O)Oc1ccc(Br)cc1, CC(=O)Oc1c[c]c(Br)cc1 + [H], 114.2
hydroxy: Oc1ccc(Br)cc1, Oc1c[c]c(Br)cc1 + [H], 114.0
H: Brc1ccccc1, Brc1[c]cccc1 + [H], 114.0
methylsulfonyl: CS(=O)(=O)c1ccc(Br)cc1, CS(=O)(=O)c1c[c]c(Br)cc1 + [H], 114.5
ethyl: CCc1ccc(Br)cc1, CCc1c[c]c(Br)cc1 + [H], 113.8
acetyl: CC(=O)c1ccc(Br)cc1, CC(=O)c1c[c]c(Br)cc1 + [H], 114.1
carbamoyl: NC(=O)c1ccc(Br)cc1, NC(=O)c1c[c]c(Br)cc1 + [H], 114.2
methylthio: CSc1ccc(Br)cc1, CSc1c[c]c(Br)cc1 + [H], 112.8
cyano: N#Cc1ccc(Br)cc1, N#Cc1c[c]c(Br)cc1 + [H], 114.7
amino: Nc1ccc(Br)cc1, Nc1c[c]c(Br)cc1 + [H], 113.8
benzyl: Brc1ccc(Cc2ccccc2)cc1, Brc1[c]cc(Cc2ccccc2)cc1 + [H], 113.9
methoxy: COc1ccc(Br)cc1, COc1c[c]c(Br)cc1 + [H], 113.8
nitro: O=[N+]([O-])c1ccc(Br)cc1, O=[N+]([O-])c1c[c]c(Br)cc1 + [H], 114.8
2-oxopropyl: CC(=O)Cc1ccc(Br)cc1, CC(=O)Cc1c[c]c(Br)cc1 + [H], 114.1
aminomethyl: NCc1ccc(Br)cc1, NCc1c[c]c(Br)cc1 + [H], 113.7
hydroxymethyl: OCc1ccc(Br)cc1, OCc1c[c]c(Br)cc1 + [H], 114.0
4-cyanophenyl: N#Cc1ccc(-c2ccc(Br)cc2)cc1, N#Cc1ccc(-c2c[c]c(Br)cc2)cc1 + [H], 114.2